Computed bond lengths and angles (gas phase, atoms numbered as in the SMILES, hydrogens last)

O=S(=O)(Nc1cccnc1)[C@@H]1CC[C@H]2CCCC[C@@H]2C1

bond,length (Å)
O1=S2,1.427
S2=O3,1.427
S2-N4,1.653
N4-C5,1.414
C5:C6,1.392
C6:C7,1.387
C7:C8,1.390
C8:N9,1.335
N9:C10,1.331
S2-C11,1.783
C11-C12,1.524
C12-C13,1.526
C13-C14,1.524
C14-C15,1.525
C15-C16,1.525
C16-C17,1.525
C17-C18,1.525
C18-C19,1.525
C19-C20,1.526
C10:C5,1.395
C20-C11,1.528
C19-C14,1.530
N4-H21,1.010
C6-H22,1.079
C7-H23,1.080
C8-H24,1.082
C10-H25,1.085
C11-H26,1.095
C12-H27,1.092
C12-H28,1.092
C13-H29,1.095
C13-H30,1.092
C14-H31,1.099
C15-H32,1.096
C15-H33,1.092
C16-H34,1.091
C16-H35,1.094
C17-H36,1.091
C17-H37,1.094
C18-H38,1.092
C18-H39,1.095
C19-H40,1.099
C20-H41,1.090
C20-H42,1.094

angle,value (degrees)
O1-S2-O3,121.3
O1-S2-N4,107.5
O1-S2-C11,107.4
O3-S2-N4,104.6
O3-S2-C11,109.4
N4-S2-C11,105.5
S2-N4-C5,121.9
N4-C5-C6,122.1
N4-C5-C10,119.4
C6-C5-C10,118.5
C5-C6-C7,117.8
C6-C7-C8,119.4
C7-C8-N9,123.1
C8-N9-C10,117.3

O=S(=O)(Nc1cccnc1)[C@@H]1CC[C@H]2CCCC[C@H]2C1

bond,length (Å)
O1=S2,1.427
S2=O3,1.427
S2-N4,1.655
N4-C5,1.414
C5:C6,1.392
C6:C7,1.387
C7:C8,1.390
C8:N9,1.335
N9:C10,1.331
S2-C11,1.782
C11-C12,1.524
C12-C13,1.527
C13-C14,1.529
C14-C15,1.530
C15-C16,1.526
C16-C17,1.525
C17-C18,1.525
C18-C19,1.530
C19-C20,1.530
C10:C5,1.395
C20-C11,1.529
C19-C14,1.536
N4-H21,1.010
C6-H22,1.079
C7-H23,1.080
C8-H24,1.081
C10-H25,1.085
C11-H26,1.094
C12-H27,1.092
C12-H28,1.092
C13-H29,1.092
C13-H30,1.092
C14-H31,1.096
C15-H32,1.092
C15-H33,1.094
C16-H34,1.091
C16-H35,1.093
C17-H36,1.091
C17-H37,1.094
C18-H38,1.094
C18-H39,1.092
C19-H40,1.096
C20-H41,1.093
C20-H42,1.090

angle,value (degrees)
O1-S2-O3,121.3
O1-S2-N4,107.5
O1-S2-C11,107.5
O3-S2-N4,104.7
O3-S2-C11,109.6
N4-S2-C11,105.2
S2-N4-C5,121.5
N4-C5-C6,122.1
N4-C5-C10,119.4
C6-C5-C10,118.5
C5-C6-C7,117.8
C6-C7-C8,119.4
C7-C8-N9,123.1
C8-N9-C10,117.3

OB(O)CO[C@@H]1C[C@@H]2SCCC[C@H]2N1

bond,length (Å)
O1-B2,1.349
B2-O3,1.367
B2-C4,1.591
C4-O5,1.437
O5-C6,1.393
C6-C7,1.544
C7-C8,1.521
C8-S9,1.797
S9-C10,1.814
C10-C11,1.525
C11-C12,1.530
C12-C13,1.511
C13-N14,1.469
N14-C6,1.485
C13-C8,1.523
O1-H15,0.983
O3-H16,0.959
C4-H17,1.090
C4-H18,1.098
C6-H19,1.095
C7-H20,1.087
C7-H21,1.090
C8-H22,1.096
C10-H23,1.089
C10-H24,1.092
C11-H25,1.092
C11-H26,1.091
C12-H27,1.091
C12-H28,1.096
C13-H29,1.094
N14-H30,1.015

angle,value (degrees)
O1-B2-O3,120.2
O1-B2-C4,124.0
O3-B2-C4,115.7
B2-C4-O5,115.8
C4-O5-C6,115.7
O5-C6-C7,107.4
O5-C6-N14,112.2
C7-C6-N14,106.6
C6-C7-C8,103.8
C7-C8-S9,116.1
C7-C8-C13,101.7
S9-C8-C13,112.2
C8-S9-C10,95.2
S9-C10-C11,113.7